# Computed deprotonation enthalpies (gas phase, 298.15 K, machine-learned potential, ±2 kJ/mol)

## COC(=O)C(CSC)OC(C)=O

ion formed: atom; deprotonation enthalpy (kJ/mol)
COC(=O)[C-](CSC)OC(C)=O: C; 1504.6
[CH2-]C(=O)OC(CSC)C(=O)OC: C; 1529.7

## O=C(NCF)c1cccc(F)c1

O=C([N-]CF)c1cccc(F)c1: N; 1431.6

## C=C(C)COC(=O)CCOC

C=C(C)COC(=O)[CH-]COC: C; 1507.8

## CC1CCCC(C(C)C)N1

CC1CCCC(C(C)C)[N-]1: N; 1611.2

## O=CC1CCCCC1c1ccccc1

O=C[C-]1CCCCC1c1ccccc1: C; 1499.9

## CS(=O)(=O)c1cncc(Br)c1

[CH2-]S(=O)(=O)c1cncc(Br)c1: C; 1479.8